Geometry, calculated (isolated molecules, Å, at the energy minimum):

32
C9H17N5O
N -2.22 1.22 -1.64
H 0.75 2.75 -2.19
C -0.08 0.20 0.03
H 0.16 -2.60 2.71
C -3.08 3.14 -1.32
C 1.30 -0.18 0.54
C 0.21 -1.59 2.30
H 1.90 1.62 -1.49
H 2.03 -0.19 -0.27
H -1.93 0.45 0.82
C 2.03 -2.88 -0.59
H -1.88 -1.13 2.52
H 0.60 1.02 -2.53
H 2.18 -2.07 -1.32
C -0.05 1.60 -0.56
H 1.62 0.56 1.27
O 0.98 -2.59 0.30
N -1.02 0.17 1.15
H 2.96 -3.06 -0.06
H -0.37 -0.51 -0.77
H -3.78 3.95 -1.35
N -1.41 2.00 -0.95
C -1.13 -1.17 1.73
H 2.27 -1.75 1.66
N -1.89 3.22 -0.73
N -3.30 1.93 -1.88
H -1.45 -1.92 0.99
C 1.28 -1.55 1.22
H 0.22 2.31 0.22
C 0.86 1.75 -1.77
H 0.49 -0.90 3.10
H 1.74 -3.78 -1.14

Structure: CO[C@@H]1CCN[C@@H]([C@@H](C)n2ncnn2)C1

32
C9H17N5O
C 0.73 0.20 0.05
O 2.49 1.63 -0.85
C 1.09 1.48 -0.69
H 4.08 1.01 -1.92
C 3.05 0.70 -1.76
N -1.24 1.33 1.08
C -0.78 0.17 0.33
N -0.97 -2.66 -0.75
C -1.21 -1.09 1.11
H 0.81 3.59 -0.50
H -1.22 3.41 0.98
H -1.32 0.16 -0.62
H -2.97 -2.11 1.81
C 0.60 2.69 0.08
H -0.13 -4.29 -1.81
H 1.02 -0.67 -0.54
H 1.17 2.76 1.01
H 1.28 0.16 0.99
H -0.74 -1.07 2.09
C -2.71 -1.23 1.22
H 2.52 0.71 -2.71
H 3.05 -0.32 -1.36
N 0.64 -3.91 0.15
H -3.12 -0.34 1.69
N -0.64 -2.27 0.47
C -0.89 2.57 0.38
H -0.78 1.34 1.98
H -1.46 2.59 -0.55
H 0.62 1.46 -1.68
H -3.15 -1.34 0.23
C -0.15 -3.69 -0.92
N 0.32 -2.99 1.02

Structure: CO[C@@H]1CCN[C@H]([C@@H](C)n2ncnn2)C1